Calculated deprotonation enthalpies (gas phase, 298.15 K, ±0.03 eV):

Cc1ccc2nc(O)[nH]c2c1

| ion formed | atom | deprotonation enthalpy (eV) |
| --- | --- | --- |
| Cc1ccc2nc([O-])[nH]c2c1 | O | 14.466 |
| Cc1ccc2nc(O)[n-]c2c1 | N | 14.719 |

CC(=O)c1cc(C(C)C)ccc1C(C)(C)C

| ion formed | atom | deprotonation enthalpy (eV) |
| --- | --- | --- |
| [CH2-]C(=O)c1cc(C(C)C)ccc1C(C)(C)C | C | 15.542 |

O=CC(CS)c1ccc([N+](=O)[O-])cc1

| ion formed | atom | deprotonation enthalpy (eV) |
| --- | --- | --- |
| O=C[C-](CS)c1ccc([N+](=O)[O-])cc1 | C | 14.116 |
| O=CC(C[S-])c1ccc([N+](=O)[O-])cc1 | S | 14.570 |

CCCOC(=O)C(O)C(F)(F)F

| ion formed | atom | deprotonation enthalpy (eV) |
| --- | --- | --- |
| CCCOC(=O)[C-](O)C(F)(F)F | C | 15.376 |
| CCCOC(=O)C([O-])C(F)(F)F | O | 15.400 |

CC(=O)NCC#CCCc1ccccc1

| ion formed | atom | deprotonation enthalpy (eV) |
| --- | --- | --- |
| CC(=O)[N-]CC#CCCc1ccccc1 | N | 15.363 |
| [CH2-]C(=O)NCC#CCCc1ccccc1 | C | 16.057 |